Enthalpies of isomers of C3H7BO3S (calculated, isolated molecules, 298.15 K, from a machine-learned potential, ±0.18 kcal/mol):

isomer: ΔH relative to the lowest isomer listed (kcal/mol)
C[S@](=O)/C=C\B(O)O: 0.0
C[S@](=O)/C=C/B(O)O: 2.3